Vibrations (computed, gas phase, harmonic)

**COC(=O)c1ccc2ccc(S(C)(=O)=O)nc2c1, C12H11NO4S**

Frequencies (harmonic, cm-1): 20, 40, 68, 83, 84, 145, 154, 164, 181, 204, 248, 260, 266, 316, 320, 328, 368, 409, 424, 482, 490, 515, 528, 568, 608, 625, 657, 674, 769, 776, 791, 801, 814, 833, 878, 939, 939, 963, 977, 986, 996, 1005, 1010, 1112, 1142, 1157, 1164, 1186, 1198, 1214, 1225, 1271, 1295, 1336, 1348, 1368, 1375, 1418, 1453, 1457, 1465, 1473, 1483, 1496, 1508, 1544, 1605, 1634, 1669, 1781, 3067, 3067, 3151, 3171, 3183, 3186, 3188, 3192, 3218, 3225, 3229
Zero-point energy: 5.887 eV
Entropy at 298.15 K (vibrations below 60 cm^-1 counted as 60): 539.4 J/(mol K)
Rotational constants (GHz): 0.852, 0.183, 0.155

**COC(=O)c1ccc2ccc(S)nc2c1, C11H9NO2S**

Frequencies (harmonic, cm-1): 43, 70, 104, 104, 144, 164, 209, 255, 277, 280, 301, 321, 377, 408, 410, 479, 502, 560, 611, 625, 662, 664, 770, 786, 792, 813, 823, 867, 896, 938, 958, 962, 987, 997, 1012, 1112, 1144, 1155, 1172, 1186, 1218, 1224, 1272, 1292, 1338, 1371, 1416, 1449, 1472, 1482, 1496, 1508, 1547, 1597, 1644, 1667, 1777, 2716, 3066, 3149, 3180, 3182, 3183, 3205, 3217, 3227
Zero-point energy: 4.825 eV
Entropy at 298.15 K (vibrations below 60 cm^-1 counted as 60): 476.5 J/(mol K)
Rotational constants (GHz): 1.232, 0.265, 0.219

**COC(=O)c1ccc2ccc(SC)nc2c1, C12H11NO2S**

Frequencies (harmonic, cm-1): 40, 63, 81, 92, 107, 146, 163, 164, 167, 256, 277, 281, 303, 338, 373, 411, 432, 480, 506, 562, 610, 626, 662, 664, 748, 771, 787, 792, 815, 822, 867, 937, 948, 959, 982, 988, 995, 996, 1013, 1109, 1140, 1155, 1170, 1186, 1219, 1224, 1271, 1289, 1337, 1356, 1375, 1416, 1448, 1463, 1470, 1481, 1481, 1496, 1508, 1548, 1594, 1645, 1665, 1778, 3061, 3066, 3148, 3161, 3164, 3180, 3180, 3182, 3201, 3218, 3224
Zero-point energy: 5.631 eV
Entropy at 298.15 K (vibrations below 60 cm^-1 counted as 60): 509.8 J/(mol K)
Rotational constants (GHz): 0.957, 0.244, 0.195